# Star of single atoms of Al and O, Al10O11, calculated

Start (Å):
O (-0.06, 6.74, 0.05); Al (-0.67, 5.01, -0.07); O (-1.32, 3.07, 0.07); Al (-1.77, 1.17, 0.04); O (-2.46, -0.72, -0.08); Al (-2.98, -2.51, 0.02); O (-3.68, -4.42, -0.11); Al (-1.73, -3.86, -0.04); O (-0.15, -2.78, 0.10); Al (1.42, -1.64, 0.06); O (2.97, -0.48, -0.00); Al (4.44, 0.80, 0.05); O (6.09, 1.86, 0.04); Al (2.90, 2.09, -0.03); O (1.03, 2.16, 0.01); Al (-2.99, 2.04, 0.03); O (-4.80, 2.09, -0.04); Al (-4.64, 0.74, -0.00); O (1.76, -3.92, 0.08); Al (3.22, -5.01, 0.06); O (2.96, -2.44, 0.03)

Relaxed: Al7O8 and Al3O3
Energy released: 4466 kJ/mol, ±2%

Relaxed positions (Å):
O (-2.16, 8.05, 0.52); Al (-2.15, 6.46, 0.34); O (-2.13, 4.82, 0.16); Al (-0.57, 1.32, -0.21); O (-1.35, -0.15, -0.54); Al (-2.90, -0.84, -0.60); O (-3.02, -2.52, -0.65); Al (-1.96, -3.83, -0.52); O (-0.34, -3.57, -0.15); Al (1.18, -2.95, 0.06); O (1.76, -1.45, 0.74); Al (3.55, -2.04, 0.25); O (5.10, -2.23, 0.87); Al (2.31, 0.13, 0.04); O (1.10, 1.31, -0.05); Al (-2.32, 3.16, -0.07); O (-3.87, 2.52, -0.25); Al (-4.75, 1.08, -0.52); O (2.73, -3.81, 0.42); Al (6.68, -2.38, 1.42); O (2.69, -3.12, -1.01)

Heated to 2200 K, 1.5 ps at each temperature: Al10O11

---

# Wheel of single atoms of S and Zn, Zn13S14

Start (Å):
S (5.88, -0.00, 0.00); Zn (5.29, 1.95, -0.04); S (4.40, 3.61, 0.09); Zn (2.92, 5.11, -0.04); S (0.94, 5.61, 0.00); Zn (-0.96, 5.69, 0.02); S (-2.93, 5.05, -0.11); Zn (-4.39, 3.76, 0.09); S (-5.41, 1.98, 0.05); Zn (-5.83, 0.06, 0.01); S (-5.37, -1.96, -0.01); Zn (-4.48, -3.74, 0.02); S (-2.98, -5.02, -0.02); Zn (-0.99, -5.55, 0.01); S (0.90, -5.58, 0.09); Zn (2.97, -5.14, -0.05); S (4.35, -3.62, -0.04); Zn (5.38, -1.91, 0.00); S (-4.09, -0.01, 0.01); Zn (-1.99, -0.01, 0.02); S (0.07, 0.04, 0.08); Zn (1.93, -0.05, -0.09); S (3.75, 0.04, 0.02); Zn (0.06, -3.89, -0.04); S (-0.11, -2.01, -0.15); Zn (0.11, 1.89, 0.01); S (-0.05, 3.94, -0.04)

Relaxed: Zn13S14
Energy released: 41.6 eV, ±2%

Relaxed positions (Å):
S 3.96 -0.59 0.85
Zn 1.84 0.79 3.29
S 3.04 2.52 3.04
Zn 3.28 1.80 0.98
S 2.72 2.26 -1.15
Zn -2.33 3.17 -2.34
S -3.96 4.39 -1.74
Zn -4.48 3.09 -0.12
S -5.13 1.78 1.44
Zn -3.78 0.23 0.75
S -2.58 -1.59 1.46
Zn -2.37 -2.73 -0.60
S -1.32 -4.55 -1.11
Zn 0.50 -3.50 -0.57
S 2.42 -3.94 0.62
Zn 3.69 -2.64 -0.63
S 4.27 -1.27 -2.22
Zn 2.59 -0.03 -1.21
S -3.35 -0.79 -1.37
Zn -1.33 0.32 -1.45
S -1.10 1.73 0.58
Zn -0.54 -0.39 1.31
S 0.72 -1.08 3.16
Zn 2.21 -1.88 1.65
S 0.53 -1.10 -0.82
Zn 0.49 2.30 -0.94
S -0.65 1.95 -2.97